## Calculated conformers of CS[C@@H]1CCC[C@@H](C(C)=O)C[C@H]2CC[C@@H]21 (isolated molecules, atoms numbered as in the SMILES, hydrogens last, from a machine-learned potential, ±0.4 kJ/mol)

| conformer | shape | relative energy (kJ/mol) |
| --- | --- | --- |
| 1 | C1-S2-C3-C4 -70°; C6-C7-C8-C9 -150° | 0.0 |
| 2 | C1-S2-C3-C4 -67°; C6-C7-C8-C9 -151° | 0.0 |
| 3 | C1-S2-C3-C4 -74°; C6-C7-C8-C9 67° | 3.8 |
| 4 | C1-S2-C3-C4 -152°; C6-C7-C8-C9 -81° | 5.3 |
| 5 | C1-S2-C3-C4 -150°; C6-C7-C8-C9 71° | 7.5 |